# Car of single atoms of C and N, C17N8, computed

Start (Å):
C (-4.76, 0.02, 0.01); C (-3.21, -0.02, 0.07); C (-1.90, -0.05, 0.12); C (0.80, -0.12, 0.00); N (2.22, 0.08, 0.09); C (3.37, 0.09, -0.04); C (4.53, 0.27, -0.05); C (4.69, 1.71, -0.09); N (3.42, 1.91, -0.12); C (2.34, 2.07, 0.06); C (1.70, 3.29, 0.01); C (0.57, 3.77, 0.02); N (-0.89, 3.73, -0.03); N (-1.93, 3.50, 0.05); N (-2.64, 2.10, -0.01); C (-3.66, 1.90, 0.05); C (-4.71, 1.40, -0.05); C (-1.48, -1.33, -0.04); N (-4.19, -1.28, 0.01); C (-3.36, -2.62, -0.10); C (-2.10, -2.62, -0.02); N (4.00, -1.46, -0.02); C (1.41, -1.45, -0.04); N (2.13, -2.51, -0.02); C (3.43, -2.57, -0.07)

Relaxed: C17N8
Energy released: 39.4 eV, ±2%

Heated to 2200 K, 1.5 ps at each temperature: C17N6 and N2 (nitrogen)

# Cube of single atoms of N, N18

Start (Å):
N 1.36 0.00 -0.01
N 2.78 -0.01 -0.01
N 2.96 1.25 0.05
N 2.87 2.60 -0.01
N 1.83 2.92 -0.03
N 0.57 3.03 0.01
N 0.01 2.01 -0.01
N -0.02 -0.15 2.19
N 1.94 -0.03 2.94
N 2.96 0.42 2.88
N 2.91 1.90 2.95
N 2.52 2.96 2.90
N 1.18 2.92 2.93
N -0.07 2.68 3.04
N -0.07 1.40 2.83
N 2.85 -0.06 1.59
N 3.00 3.02 1.50
N -0.01 2.87 1.44

Relaxed: 9 N2
Energy released: 1630 kcal/mol, ±2%

Relaxed positions (Å):
N (1.09, -0.66, -0.38); N (1.37, 0.40, -0.47); N (4.55, 1.95, -0.33); N (4.43, 1.99, -1.42); N (1.50, 3.88, -1.00); N (1.12, 4.01, -2.02); N (-1.50, 2.23, 0.34); N (-0.47, -0.16, 2.67); N (2.67, -1.31, 3.47); N (5.54, 0.77, 4.64); N (5.51, 0.99, 3.56); N (2.35, 2.08, 2.37); N (-0.82, 3.99, 3.30); N (-0.48, 4.14, 4.33); N (-0.97, 0.54, 3.35); N (3.12, -1.46, 2.48); N (2.46, 3.17, 2.32); N (-1.88, 3.19, -0.04)

# Table of single atoms of H, Na and O, Na6H6O10

Start (Å):
H -3.55 -2.41 0.09
Na -1.94 -2.51 -0.01
Na -0.11 -2.31 -0.11
H 1.54 -2.36 -0.02
H 3.18 -2.36 -0.02
Na 3.53 -0.95 0.01
O 3.42 0.59 -0.04
O 3.58 2.33 -0.01
O 1.97 2.49 0.09
Na 0.15 2.31 0.08
Na -1.53 2.33 -0.06
H -3.31 2.41 0.07
Na -3.44 0.85 -0.03
O -3.52 -0.65 -0.06
H -3.53 -2.38 -1.76
O -3.65 -2.46 -3.51
O -3.50 2.39 -1.86
H -3.66 2.37 -3.57
O 3.50 -2.47 -1.78
O 3.54 -2.37 -3.67
O 3.61 2.33 -1.84
O 3.62 2.37 -3.52

Relaxed: Na6H4O10 and H2 (hydrogen)
Energy released: 46.8 eV, ±2%

Relaxed positions (Å):
H -4.78 -1.38 0.33
Na -2.77 -2.72 -0.97
Na 0.82 -2.52 -1.81
H 2.46 -3.61 -0.14
H 1.89 -4.06 -0.01
Na 3.63 0.61 -0.70
O 2.59 2.09 0.50
O 2.53 3.40 0.02
O 1.41 3.65 -0.61
Na 0.53 1.46 -0.39
Na -2.25 3.54 -0.83
H -3.81 3.00 0.31
Na -3.42 0.90 -0.13
O -3.95 -1.20 -0.11
H -1.04 -4.49 -2.14
O -0.98 -3.60 -1.79
O -1.46 1.54 -1.25
H -1.47 1.13 -2.12
O 2.73 -1.24 -1.56
O 1.66 -0.48 -1.25
O 3.13 1.92 -2.95
O 2.44 1.61 -3.89

Heated to 2200 K, 1.5 ps at each temperature: Na6H4O6, H2 (hydrogen) and 2 O2 (oxygen)